Conformers, calculated (gas phase, atoms numbered as in the SMILES, hydrogens last, from a machine-learned potential, ±0.4 kJ/mol)

C[C@@H](CF)CC=O:

| conformer | shape | energy above the lowest (kJ/mol) |
| --- | --- | --- |
| 1 | C1-C2-C3-F4 63°; C1-C2-C5-C6 167°; C2-C5-C6-O7 -5° | 0.0 |
| 2 | C1-C2-C3-F4 -178°; C1-C2-C5-C6 -62°; C2-C5-C6-O7 -1° | 3.9 |
| 3 | C1-C2-C3-F4 -59°; C1-C2-C5-C6 166°; C2-C5-C6-O7 -3° | 4.0 |
| 4 | C1-C2-C3-F4 63°; C1-C2-C5-C6 67°; C2-C5-C6-O7 -123° | 7.0 |
| 5 | C1-C2-C3-F4 -68°; C1-C2-C5-C6 -64°; C2-C5-C6-O7 -8° | 7.2 |

CS(=O)(=O)C/C=C/c1cccs1:

| conformer | shape | energy above the lowest (kJ/mol) |
| --- | --- | --- |
| 1 | C1-S2-C5-C6 -64°; S2-C5-C6-C7 118°; C6-C7-C8-C9 -178° | 0.0 |
| 2 | C1-S2-C5-C6 63°; S2-C5-C6-C7 -117°; C6-C7-C8-C9 -5° | 3.9 |
| 3 | C1-S2-C5-C6 55°; S2-C5-C6-C7 88°; C6-C7-C8-C9 -175° | 4.4 |
| 4 | C1-S2-C5-C6 -175°; S2-C5-C6-C7 -107°; C6-C7-C8-C9 178° | 6.7 |
| 5 | C1-S2-C5-C6 53°; S2-C5-C6-C7 87°; C6-C7-C8-C9 7° | 10.2 |